# Conformers (calculated, gas phase, atoms numbered as in the SMILES, hydrogens last, ±0.1 kcal/mol)

## Cc1ccc2c(O)c[nH]c2c1

| conformer | shape | relative energy (kcal/mol) |
| --- | --- | --- |
| 1 | C5-C6-O7-H17 1° | 0.00 |
| 2 | C5-C6-O7-H17 -179° | 0.18 |

## Cc1ccc2c(S)c[nH]c2c1

| conformer | shape | relative energy (kcal/mol) |
| --- | --- | --- |
| 1 | C5-C6-S7-H17 -78° | 0.00 |
| 2 | C5-C6-S7-H17 179° | 2.39 |

## Cc1ccc2c([N+](=O)[O-])c[nH]c2c1

| conformer | shape | relative energy (kcal/mol) |
| --- | --- | --- |
| 1 | C5-C6-N7-O8 180° | 0.00 |
| 2 | C5-C6-N7-O8 180° | 0.36 |

## Clc1c[nH]c2cc(Cc3ccccc3)ccc12

| conformer | shape | relative energy (kcal/mol) |
| --- | --- | --- |
| 1 | C6-C7-C8-C9 -13°; C7-C8-C9-C10 -82° | 0.00 |
| 2 | C6-C7-C8-C9 39°; C7-C8-C9-C10 65° | 0.17 |
| 3 | C6-C7-C8-C9 116°; C7-C8-C9-C10 -62° | 0.26 |
| 4 | C6-C7-C8-C9 69°; C7-C8-C9-C10 48° | 0.43 |
| 5 | C6-C7-C8-C9 74°; C7-C8-C9-C10 -158° | 0.53 |

## Clc1ccc2c(C3CC3)c[nH]c2c1

| conformer | shape | relative energy (kcal/mol) |
| --- | --- | --- |
| 1 | C5-C6-C7-C8 -149° | 0.00 |
| 2 | C5-C6-C7-C8 -36° | 0.66 |

## Clc1ccc2c(Cc3ccccc3)c[nH]c2c1

| conformer | shape | relative energy (kcal/mol) |
| --- | --- | --- |
| 1 | C5-C6-C7-C8 178°; C6-C7-C8-C9 94° | 0.00 |
| 2 | C5-C6-C7-C8 55°; C6-C7-C8-C9 43° | 0.04 |
| 3 | C5-C6-C7-C8 -89°; C6-C7-C8-C9 -108° | 1.36 |